# Calculated effects of one substituent (isolated molecules, 298.15 K, machine-learned potential, ±0.6 kcal/mol)

## Bond dissociation enthalpy

substituent,molecule,product,bond dissociation enthalpy (kcal/mol)
ethynyl,C#CCSC(=O)Cc1ccc(C)cc1,C#CCS[C]=O + [CH2]c1ccc(C)cc1,70.6
bromo,Cc1ccc(CC(=O)SCBr)cc1,[CH2]c1ccc(C)cc1 + O=[C]SCBr,70.8
H,CSC(=O)Cc1ccc(C)cc1,CS[C]=O + [CH2]c1ccc(C)cc1,70.4
methoxycarbonyl,COC(=O)CSC(=O)Cc1ccc(C)cc1,COC(=O)CS[C]=O + [CH2]c1ccc(C)cc1,71.5
aminomethyl,Cc1ccc(CC(=O)SCCN)cc1,[CH2]c1ccc(C)cc1 + NCCS[C]=O,70.4
acetyl,CC(=O)CSC(=O)Cc1ccc(C)cc1,CC(=O)CS[C]=O + [CH2]c1ccc(C)cc1,71.9

substituent,molecule,product,bond dissociation enthalpy (kcal/mol)
methylthio,C=CCC(N)CSC,C=C[CH]C(N)CSC + [H],85.5
bromo,C=CCC(N)CBr,C=C[CH]C(N)CBr + [H],86.3
formyl,C=CCC(N)CC=O,C=C[CH]C(N)CC=O + [H],85.4
aminomethyl,C=CCC(N)CCN,C=C[CH]C(N)CCN + [H],85.7
acetamido,C=CCC(N)CNC(C)=O,C=C[CH]C(N)CNC(C)=O + [H],87.1
trifluoromethyl,C=CCC(N)CC(F)(F)F,C=C[CH]C(N)CC(F)(F)F + [H],86.4
methoxy,C=CCC(N)COC,C=C[CH]C(N)COC + [H],86.8
mercapto,C=CCC(N)CS,C=C[CH]C(N)CS + [H],87.2

## Deprotonation enthalpy

substituent,molecule,product,deprotonation enthalpy (kcal/mol)
phenyl,CC(=O)OCNC(=O)OCc1ccccc1,CC(=O)OC[N-]C(=O)OCc1ccccc1,351.3
cyclopropyl,CC(=O)OCNC(=O)OCC1CC1,CC(=O)OC[N-]C(=O)OCC1CC1,353.7
chloro,CC(=O)OCNC(=O)OCCl,CC(=O)OC[N-]C(=O)OCCl,343.4
methylsulfonyl,CC(=O)OCNC(=O)OCS(C)(=O)=O,CC(=O)OC[N-]C(=O)OCS(C)(=O)=O,340.1
methoxy,COCOC(=O)NCOC(C)=O,COCOC(=O)[N-]COC(C)=O,351.3
aminomethyl,CC(=O)OCNC(=O)OCCN,CC(=O)OC[N-]C(=O)OCCN,353.3
ethyl,CCCOC(=O)NCOC(C)=O,CCCOC(=O)[N-]COC(C)=O,353.7
isopropyl,CC(=O)OCNC(=O)OCC(C)C,CC(=O)OC[N-]C(=O)OCC(C)C,353.1